# Computed conformers (gas phase, atoms numbered as in the SMILES, hydrogens last, machine-learned potential, ±0.004 eV)

## NC[C@@H](COC(F)(F)F)C(N)=O

| conformer | shape | energy above the lowest (eV) |
| --- | --- | --- |
| 1 | H13-N1-C2-C3 171°; N1-C2-C3-C4 163°; C2-C3-C4-O5 -64°; C3-C4-O5-C6 -179°; C4-O5-C6-F7 -60°; hydrogen bond N11-H···N1 2.06 Å | 0.000 |
| 2 | H13-N1-C2-C3 -168°; N1-C2-C3-C4 -54°; C2-C3-C4-O5 -57°; C3-C4-O5-C6 157°; C4-O5-C6-F7 175°; hydrogen bond N11-H···N1 2.05 Å | 0.024 |
| 3 | H13-N1-C2-C3 172°; N1-C2-C3-C4 164°; C2-C3-C4-O5 -60°; C3-C4-O5-C6 -102°; C4-O5-C6-F7 -64°; hydrogen bond N11-H···N1 2.06 Å | 0.025 |
| 4 | H13-N1-C2-C3 171°; N1-C2-C3-C4 163°; C2-C3-C4-O5 -55°; C3-C4-O5-C6 -71°; C4-O5-C6-F7 -44°; hydrogen bond N11-H···N1 2.07 Å | 0.042 |
| 5 | H13-N1-C2-C3 -75°; N1-C2-C3-C4 -56°; C2-C3-C4-O5 -164°; C3-C4-O5-C6 104°; C4-O5-C6-F7 -56°; hydrogen bond N11-H···O5 2.13 Å | 0.061 |

## CC(=O)Cc1ncccc1-c1ccc(N)cc1

| conformer | shape | energy above the lowest (eV) |
| --- | --- | --- |
| 1 | C1-C2-C4-C5 -89°; C2-C4-C5-N6 72°; C9-C10-C11-C12 49°; C13-C14-N15-H28 157° | 0.000 |
| 2 | C1-C2-C4-C5 164°; C2-C4-C5-N6 -82°; C9-C10-C11-C12 124°; C13-C14-N15-H28 -156° | 0.020 |
| 3 | C1-C2-C4-C5 -52°; C2-C4-C5-N6 81°; C9-C10-C11-C12 48°; C13-C14-N15-H28 26° | 0.023 |
| 4 | C1-C2-C4-C5 173°; C2-C4-C5-N6 103°; C9-C10-C11-C12 -84°; C13-C14-N15-H28 -26° | 0.052 |

## CC(=O)N/C(=N/O)c1ccc(C#C/C=N/O)nc1F

| conformer | shape | energy above the lowest (eV) |
| --- | --- | --- |
| 1 | C1-C2-N4-C5 178°; C2-N4-C5-N6 -152°; C5-N6-O7-H24 177°; N4-C5-C8-C9 -131°; C14-N15-O16-H28 -180° | 0.000 |
| 2 | C1-C2-N4-C5 -177°; C2-N4-C5-N6 152°; C5-N6-O7-H24 -176°; N4-C5-C8-C9 131°; C14-N15-O16-H28 -180° | 0.001 |
| 3 | C1-C2-N4-C5 -177°; C2-N4-C5-N6 152°; C5-N6-O7-H24 -176°; N4-C5-C8-C9 131°; C14-N15-O16-H28 180° | 0.003 |
| 4 | C1-C2-N4-C5 -177°; C2-N4-C5-N6 152°; C5-N6-O7-H24 -176°; N4-C5-C8-C9 132°; C14-N15-O16-H28 -180° | 0.003 |
| 5 | C1-C2-N4-C5 -180°; C2-N4-C5-N6 153°; C5-N6-O7-H24 -176°; N4-C5-C8-C9 131°; C14-N15-O16-H28 -180° | 0.021 |

## CC(=O)N/C(=N/O)c1ccc(C#C/C=N\O)nc1F

| conformer | shape | energy above the lowest (eV) |
| --- | --- | --- |
| 1 | C1-C2-N4-C5 -178°; C2-N4-C5-N6 -153°; C5-N6-O7-H24 177°; N4-C5-C8-C9 -131°; C14-N15-O16-H28 180° | 0.000 |
| 2 | C1-C2-N4-C5 176°; C2-N4-C5-N6 -152°; C5-N6-O7-H24 177°; N4-C5-C8-C9 -131°; C14-N15-O16-H28 180° | 0.006 |
| 3 | C1-C2-N4-C5 177°; C2-N4-C5-N6 152°; C5-N6-O7-H24 -177°; N4-C5-C8-C9 132°; C14-N15-O16-H28 180° | 0.030 |
| 4 | C1-C2-N4-C5 -177°; C2-N4-C5-N6 -152°; C5-N6-O7-H24 177°; N4-C5-C8-C9 -132°; C14-N15-O16-H28 -180° | 0.032 |

## CC(=O)N/C(=N\O)c1ccc(C#C/C=N/O)nc1F

| conformer | shape | energy above the lowest (eV) |
| --- | --- | --- |
| 1 | C1-C2-N4-C5 176°; C2-N4-C5-N6 158°; C5-N6-O7-H24 176°; N4-C5-C8-C9 136°; C14-N15-O16-H28 -180° | 0.000 |
| 2 | C1-C2-N4-C5 -177°; C2-N4-C5-N6 157°; C5-N6-O7-H24 176°; N4-C5-C8-C9 135°; C14-N15-O16-H28 180° | 0.010 |
| 3 | C1-C2-N4-C5 -172°; C2-N4-C5-N6 153°; C5-N6-O7-H24 179°; N4-C5-C8-C9 -46°; C14-N15-O16-H28 -180° | 0.113 |

## CC(=O)N/C(=N\O)c1ccc(C#C/C=N\O)nc1F

| conformer | shape | energy above the lowest (eV) |
| --- | --- | --- |
| 1 | C1-C2-N4-C5 180°; C2-N4-C5-N6 157°; C5-N6-O7-H24 176°; N4-C5-C8-C9 136°; C14-N15-O16-H28 -180° | 0.000 |
| 2 | C1-C2-N4-C5 -178°; C2-N4-C5-N6 158°; C5-N6-O7-H24 176°; N4-C5-C8-C9 135°; C14-N15-O16-H28 -180° | 0.006 |
| 3 | C1-C2-N4-C5 177°; C2-N4-C5-N6 157°; C5-N6-O7-H24 176°; N4-C5-C8-C9 137°; C14-N15-O16-H28 -180° | 0.031 |
| 4 | C1-C2-N4-C5 -2°; C2-N4-C5-N6 155°; C5-N6-O7-H24 175°; N4-C5-C8-C9 137°; C14-N15-O16-H28 180° | 0.122 |